## Reaction thermochemistry (calculated, gas phase, 298.15 K, machine-learned potential, ±0.6 kcal/mol)

reaction,type,heat of reaction (kcal/mol)
O=C1CCC(CO)O1 + chlorine (ClCl) -> O=C1OC(CO)CC1Cl + hydrogen chloride (Cl),chlorination of a saturated carbon,-26.0
O=C1CCC(CO)O1 -> C=C1CCC(=O)O1 + water (O),loss of water,7.8
O=C1CCC(CO)O1 -> O=CC1CCC(=O)O1 + hydrogen ([H][H]),loss of hydrogen from the alcohol,21.8
O=C1CCC(CO)O1 + methane (C) -> CC1CCC(=O)O1 + methanol (CO),exchange of groups with methane,6.1
O=C1CCC(CO)O1 + chlorine (ClCl) -> O=C1CCC(Cl)(CO)O1 + hydrogen chloride (Cl),chlorination of a saturated carbon,-33.1
O=C=CBr + hydrogen chloride (Cl) -> O=C=CCl + hydrogen bromide (Br),exchange of bromine for chlorine,3.4
COC1(C)COCSC1 + chlorine (ClCl) -> COC1(C)COC(Cl)SC1 + hydrogen chloride (Cl),chlorination of a saturated carbon,-29.8
COC1(C)COCSC1 + hydrogen peroxide (OO) -> COC1(C)COCS(=O)C1 + water (O),oxidation of the sulfur atom with hydrogen peroxide,-49.0
COC1(C)COCSC1 + chlorine (ClCl) -> COC1(C)CSCOC1Cl + hydrogen chloride (Cl),chlorination of a saturated carbon,-30.6